Conformers, computed (gas phase, atoms numbered as in the SMILES, hydrogens last, machine-learned potential, ±0.1 kcal/mol):

CC(C)[C@@H]1N[C@H]2[C@@H](Cl)CN[C@H](C(C)(C)C)C[C@H]2O1

conformer: shape | energy above the lowest (kcal/mol)
1: C1-C2-C4-N5 177°; N10-C11-C12-C13 169° | 0.00
2: C1-C2-C4-N5 175°; N10-C11-C12-C13 -66° | 0.49
3: C1-C2-C4-N5 -64°; N10-C11-C12-C13 55° | 1.25
4: C1-C2-C4-N5 61°; N10-C11-C12-C13 55° | 1.38
5: C1-C2-C4-N5 -70°; N10-C11-C12-C13 54° | 1.54

CC(C)[C@@H]1N[C@@H]2C[C@@H](Cl)[C@@H](N(C)C)[C@]2(N)[C@@H]1F

1: C1-C2-C4-N5 173°; C8-C10-N11-C12 -170°; C10-C14-N15-H38 -40° | 0.00
2: C1-C2-C4-N5 175°; C8-C10-N11-C12 -169°; C10-C14-N15-H38 -41° | 1.87
3: C1-C2-C4-N5 44°; C8-C10-N11-C12 -170°; C10-C14-N15-H38 75° | 2.02

CC(C)[C@@H]1N[C@@H]2C[C@H](Cl)[C@H](N(C)C)[C@@]2(N)[C@H]1F

1: C1-C2-C4-N5 -53°; C8-C10-N11-C12 68°; C10-C14-N15-H38 -131° | 0.00
2: C1-C2-C4-N5 -173°; C8-C10-N11-C12 -177°; C10-C14-N15-H38 72° | 0.69
3: C1-C2-C4-N5 59°; C8-C10-N11-C12 -170°; C10-C14-N15-H38 -14° | 1.22
4: C1-C2-C4-N5 -169°; C8-C10-N11-C12 64°; C10-C14-N15-H38 -37° | 1.72

CC(C)[C@@H]1N[C@@H]2CO[C@@H](Cl)[C@H](NN)[C@@]2(C(=O)O)O1

1: C1-C2-C4-N5 -176°; C9-C11-N12-N13 -166°; C11-N12-N13-H34 -179°; C11-C14-C15-O16 -111°; C14-C15-O17-H36 -9°; N5 on C6 equatorial; Cl10 on C9 equatorial; N12 on C11 equatorial; C15 on C14 axial; O18 on C14 equatorial | 0.00
2: C1-C2-C4-N5 177°; C9-C11-N12-N13 -45°; C11-N12-N13-H34 -148°; C11-C14-C15-O16 -78°; C14-C15-O17-H36 2°; N5 on C6 equatorial; Cl10 on C9 equatorial; N12 on C11 equatorial; C15 on C14 axial; O18 on C14 equatorial; hydrogen bond O17-H···O18 1.91 Å | 0.64
3: C1-C2-C4-N5 61°; C9-C11-N12-N13 76°; C11-N12-N13-H34 31°; C11-C14-C15-O16 -146°; C14-C15-O17-H36 -6°; N5 on C6 equatorial; Cl10 on C9 equatorial; N12 on C11 equatorial; C15 on C14 axial; O18 on C14 equatorial; hydrogen bond N5-H···O16 2.17 Å | 1.25
4: C1-C2-C4-N5 60°; C9-C11-N12-N13 -175°; C11-N12-N13-H34 -179°; C11-C14-C15-O16 -119°; C14-C15-O17-H36 -8° | 1.31
5: C1-C2-C4-N5 177°; C9-C11-N12-N13 170°; C11-N12-N13-H34 32°; C11-C14-C15-O16 21°; C14-C15-O17-H36 -177°; hydrogen bond N12-H···O16 2.14 Å | 1.64

CC(C)[C@@H]1N[C@@H]2CO[C@@H](Cl)[C@H](NN)[C@]2(C(=O)O)O1

1: C1-C2-C4-N5 -180°; C9-C11-N12-N13 177°; C11-N12-N13-H34 159°; C11-C14-C15-O16 59°; C14-C15-O17-H36 13°; hydrogen bond N5-H···O8 2.29 Å; hydrogen bond O17-H···O18 1.97 Å | 0.00
2: C1-C2-C4-N5 -68°; C9-C11-N12-N13 81°; C11-N12-N13-H34 84°; C11-C14-C15-O16 68°; C14-C15-O17-H36 6°; hydrogen bond O17-H···O18 1.98 Å | 0.13
3: C1-C2-C4-N5 57°; C9-C11-N12-N13 86°; C11-N12-N13-H34 159°; C11-C14-C15-O16 137°; C14-C15-O17-H36 7° | 1.04
4: C1-C2-C4-N5 -64°; C9-C11-N12-N13 -46°; C11-N12-N13-H34 -76°; C11-C14-C15-O16 -130°; C14-C15-O17-H36 179°; N5 on C6 equatorial; Cl10 on C9 equatorial; N12 on C11 equatorial; C15 on C14 equatorial; O18 on C14 axial; hydrogen bond N13-H···O18 2.15 Å | 4.20

CC(C)[C@@H]1N[C@H]2CO[C@@H](Cl)[C@H](NN)[C@@]2(C(=O)O)O1

1: C1-C2-C4-N5 172°; C9-C11-N12-N13 179°; C11-N12-N13-H34 -66°; C11-C14-C15-O16 -93°; C14-C15-O17-H36 -17°; N5 on C6 axial; Cl10 on C9 equatorial; N12 on C11 equatorial; C15 on C14 axial; O18 on C14 equatorial | 0.00
2: C1-C2-C4-N5 53°; C9-C11-N12-N13 86°; C11-N12-N13-H34 84°; C11-C14-C15-O16 -50°; C14-C15-O17-H36 -8°; hydrogen bond O17-H···O18 1.90 Å | 0.73
3: C1-C2-C4-N5 -63°; C9-C11-N12-N13 151°; C11-N12-N13-H34 174°; C11-C14-C15-O16 -58°; C14-C15-O17-H36 -1°; hydrogen bond N13-H···O18 2.24 Å; hydrogen bond O17-H···O18 1.91 Å | 1.98
4: C1-C2-C4-N5 -62°; C9-C11-N12-N13 -63°; C11-N12-N13-H34 -101°; C11-C14-C15-O16 103°; C14-C15-O17-H36 175° | 1.98
5: C1-C2-C4-N5 54°; C9-C11-N12-N13 155°; C11-N12-N13-H34 -101°; C11-C14-C15-O16 -70°; C14-C15-O17-H36 -180°; N5 on C6 axial; Cl10 on C9 equatorial; N12 on C11 equatorial; C15 on C14 axial; O18 on C14 equatorial | 4.02